Enthalpies of homolysis of N#Cc1ccc(-c2ccc(C3CC3)cc2)cc1, computed (gas phase, 298.15 K, ±3 kJ/mol)

bond	radicals formed	enthalpy of homolysis (kJ/mol)
C-H	N#Cc1ccc(-c2ccc([C]3CC3)cc2)cc1 + [H]	405.4
C-H	N#Cc1ccc(-c2ccc(C3[CH]C3)cc2)cc1 + [H]	453.1
C-H	N#Cc1ccc(-c2c[c]c(C3CC3)cc2)cc1 + [H]	469.6
C-H	N#Cc1ccc(-c2[c]cc(C3CC3)cc2)cc1 + [H]	470.0
C-H	N#Cc1c[c]c(-c2ccc(C3CC3)cc2)cc1 + [H]	473.1
C-C	N#Cc1ccc(-c2cc[c]cc2)cc1 + [CH]1CC1	474.2
C-H	N#Cc1[c]cc(-c2ccc(C3CC3)cc2)cc1 + [H]	478.3
C-C	N#Cc1cc[c]cc1 + [c]1ccc(C2CC2)cc1	499.9
C-C	[C]#N + [c]1ccc(-c2ccc(C3CC3)cc2)cc1	562.6